Distorted molecules, calculated positions (Å) and forces (eV/Å, ±0.009). Atoms in the order of the SMILES, hydrogens last

CC[C@H]1COCO1

Energy above the relaxed shape: 0.198 eV

C1: at (1.527, -1.724, -0.307); force (-1.015, -0.669, -0.606)
C2: at (0.440, -1.134, 0.580); force (0.322, 0.118, -0.732)
C3: at (-0.346, -0.070, -0.122); force (-0.420, 1.175, 0.232)
C4: at (-1.456, 0.629, 0.732); force (1.792, -1.569, 0.637)
O5: at (-1.368, 1.946, 0.345); force (-1.089, 1.834, 0.313)
C6: at (-0.377, 2.133, -0.614); force (0.729, -0.746, 0.705)
O7: at (0.491, 1.039, -0.429); force (0.673, 0.373, -0.127)
H8: at (1.983, -2.558, 0.205); force (0.390, -0.142, 0.069)
H9: at (1.078, -2.130, -1.240); force (0.268, 0.250, 0.495)
H10: at (2.256, -0.990, -0.592); force (0.375, 0.298, 0.009)
H11: at (-0.274, -1.892, 0.845); force (-0.221, -0.527, 0.352)
H12: at (0.903, -0.737, 1.474); force (-0.155, 0.203, 0.296)
H13: at (-0.767, -0.411, -1.074); force (-0.121, -0.345, 0.086)
H14: at (-1.202, 0.510, 1.825); force (-0.392, 0.203, -0.973)
H15: at (-2.413, 0.204, 0.517); force (-0.757, -0.168, -0.007)
H16: at (-0.788, 2.091, -1.608); force (-0.319, 0.137, -0.598)
H17: at (0.139, 3.083, -0.416); force (-0.060, -0.428, -0.152)

N/C=C/CF

Energy above the relaxed shape: 0.135 eV

N1: at (1.393, 0.892, 1.230); force (1.391, 0.261, 0.359)
C2: at (0.322, 0.194, 0.735); force (-0.320, -0.028, 1.462)
C3: at (-0.026, 0.104, -0.529); force (0.459, 0.079, -2.321)
C4: at (-1.249, -0.585, -0.993); force (-0.639, -0.575, 2.337)
F5: at (-0.976, -1.805, -1.596); force (0.179, -0.121, -0.253)
H6: at (2.119, 1.122, 0.542); force (-0.552, -0.222, 0.689)
H7: at (1.770, 0.592, 2.138); force (-0.367, 0.225, -0.962)
H8: at (-0.333, -0.205, 1.507); force (0.084, -0.070, -0.114)
H9: at (0.642, 0.523, -1.315); force (-0.520, -0.303, 0.638)
H10: at (-1.904, -0.824, -0.082); force (0.732, 0.406, -1.265)
H11: at (-1.803, 0.002, -1.688); force (-0.447, 0.349, -0.571)

CP(C)(=O)c1ccccn1

Energy above the relaxed shape: 3.163 eV

C1: at (2.481, 0.374, 0.302); force (-0.228, -0.160, -0.286)
P2: at (0.898, 0.591, 1.123); force (1.653, 1.002, 2.494)
C3: at (0.483, 2.323, 0.875); force (-0.237, -0.168, -0.297)
O4: at (0.843, 0.126, 2.524); force (0.689, 0.405, 0.986)
C5: at (-0.268, -0.404, 0.452); force (3.478, 6.743, -11.109)
C6: at (-1.083, -1.286, 0.621); force (-4.758, -6.340, 5.147)
C7: at (-1.974, -1.959, -0.210); force (-0.772, -0.144, -2.232)
C8: at (-2.015, -1.615, -1.553); force (-0.806, -1.287, 1.591)
C9: at (-1.166, -0.615, -2.016); force (2.010, 1.636, 1.464)
N10: at (-0.306, 0.040, -1.236); force (-0.245, -0.691, 1.525)
H11: at (3.227, 0.989, 0.804); force (-0.093, 0.037, 0.065)
H12: at (2.405, 0.659, -0.745); force (0.039, -0.010, -0.019)
H13: at (2.777, -0.671, 0.377); force (-0.013, 0.016, 0.008)
H14: at (-0.495, 2.515, 1.314); force (0.015, -0.012, 0.004)
H15: at (0.460, 2.557, -0.187); force (-0.011, 0.042, -0.002)
H16: at (1.224, 2.940, 1.380); force (0.059, -0.097, 0.025)
H17: at (-0.995, -1.499, 1.677); force (-0.867, -1.076, 0.659)
H18: at (-2.619, -2.731, 0.184); force (0.091, 0.082, 0.038)
H19: at (-2.689, -2.109, -2.237); force (-0.041, -0.049, 0.033)
H20: at (-1.176, -0.327, -3.060); force (0.040, 0.070, -0.096)